## Bond dissociation enthalpy by substituent (calculated, gas phase, 298.15 K, ±0.02 eV)

substituent,molecule,product,bond dissociation enthalpy (eV)
amino,NCCCCCS,[CH2]CCN + [CH2]CS,3.811
formyl,O=CCCCCCS,[CH2]CCC=O + [CH2]CS,3.812
mercapto,SCCCCCS,[CH2]CS + [CH2]CCS,3.812
ethyl,CCCCCCCS,[CH2]CCCC + [CH2]CS,3.814
isopropyl,CC(C)CCCCCS,[CH2]CCC(C)C + [CH2]CS,3.816
benzyl,SCCCCCCc1ccccc1,[CH2]CS + [CH2]CCCc1ccccc1,3.818
cyclopropyl,SCCCCCC1CC1,[CH2]CS + [CH2]CCC1CC1,3.819
hydroxy,OCCCCCS,[CH2]CCO + [CH2]CS,3.819
methylthio,CSCCCCCS,[CH2]CCSC + [CH2]CS,3.819
aminomethyl,NCCCCCCS,[CH2]CCCN + [CH2]CS,3.820
methyl,CCCCCCS,[CH2]CCC + [CH2]CS,3.821
carboxy,O=C(O)CCCCCS,[CH2]CCC(=O)O + [CH2]CS,3.822
H,CCCCCS,[CH2]CC + [CH2]CS,3.822
dimethylamino,CN(C)CCCCCS,[CH2]CCN(C)C + [CH2]CS,3.825
vinyl,C=CCCCCCS,[CH2]CCC=C + [CH2]CS,3.828
tert-butyl,CC(C)(C)CCCCCS,[CH2]CCC(C)(C)C + [CH2]CS,3.829
fluoro,FCCCCCS,[CH2]CCF + [CH2]CS,3.830
ethynyl,C#CCCCCCS,C#CCC[CH2] + [CH2]CS,3.831
methylsulfonyl,CS(=O)(=O)CCCCCS,[CH2]CCS(C)(=O)=O + [CH2]CS,3.832
hydroxymethyl,OCCCCCCS,[CH2]CCCO + [CH2]CS,3.832
phenyl,SCCCCCc1ccccc1,[CH2]CS + [CH2]CCc1ccccc1,3.832
trifluoromethyl,FC(F)(F)CCCCCS,[CH2]CCC(F)(F)F + [CH2]CS,3.833
bromo,SCCCCCBr,[CH2]CS + [CH2]CCBr,3.834
methoxy,COCCCCCS,[CH2]CCOC + [CH2]CS,3.835
chloro,SCCCCCCl,[CH2]CS + [CH2]CCCl,3.836
carbamoyl,NC(=O)CCCCCS,[CH2]CCC(N)=O + [CH2]CS,3.838
cyano,N#CCCCCCS,[CH2]CCC#N + [CH2]CS,3.838
nitro,O=[N+]([O-])CCCCCS,[CH2]CC[N+](=O)[O-] + [CH2]CS,3.844
acetamido,CC(=O)NCCCCCS,[CH2]CCNC(C)=O + [CH2]CS,3.860
acetoxy,CC(=O)OCCCCCS,[CH2]CCOC(C)=O + [CH2]CS,3.873
acetyl,CC(=O)CCCCCS,[CH2]CCC(C)=O + [CH2]CS,3.877
methoxycarbonyl,COC(=O)CCCCCS,[CH2]CCC(=O)OC + [CH2]CS,3.891

substituent,molecule,product,bond dissociation enthalpy (eV)
cyclopropyl,O=C(CC1CC1)NCF,O=C(CC1CC1)[N]CF + [H],4.693
methyl,CCC(=O)NCF,CCC(=O)[N]CF + [H],4.700
benzyl,O=C(CCc1ccccc1)NCF,O=C(CCc1ccccc1)[N]CF + [H],4.705
isopropyl,CC(C)CC(=O)NCF,CC(C)CC(=O)[N]CF + [H],4.713
H,CC(=O)NCF,CC(=O)[N]CF + [H],4.748
acetoxy,CC(=O)OCC(=O)NCF,CC(=O)OCC(=O)[N]CF + [H],4.749
ethyl,CCCC(=O)NCF,CCCC(=O)[N]CF + [H],4.754
phenyl,O=C(Cc1ccccc1)NCF,O=C(Cc1ccccc1)[N]CF + [H],4.760
hydroxy,O=C(CO)NCF,O=C(CO)[N]CF + [H],4.776
tert-butyl,CC(C)(C)CC(=O)NCF,CC(C)(C)CC(=O)[N]CF + [H],4.777
formyl,O=CCC(=O)NCF,O=CCC(=O)[N]CF + [H],4.784
diazomethyl,[N-]=[N+]=CCC(=O)NCF,[N-]=[N+]=CCC(=O)[N]CF + [H],4.785
hydroxymethyl,O=C(CCO)NCF,O=C(CCO)[N]CF + [H],4.788
mercapto,O=C(CS)NCF,O=C(CS)[N]CF + [H],4.793
carboxy,O=C(O)CC(=O)NCF,O=C(O)CC(=O)[N]CF + [H],4.794
vinyl,C=CCC(=O)NCF,C=CCC(=O)[N]CF + [H],4.797
methoxycarbonyl,COC(=O)CC(=O)NCF,COC(=O)CC(=O)[N]CF + [H],4.800
trifluoromethyl,O=C(CC(F)(F)F)NCF,O=C(CC(F)(F)F)[N]CF + [H],4.802
bromo,O=C(CBr)NCF,O=C(CBr)[N]CF + [H],4.812
methylthio,CSCC(=O)NCF,CSCC(=O)[N]CF + [H],4.813
acetamido,CC(=O)NCC(=O)NCF,CC(=O)NCC(=O)[N]CF + [H],4.813
aminomethyl,NCCC(=O)NCF,NCCC(=O)[N]CF + [H],4.813
methylsulfonyloxy,CS(=O)(=O)OCC(=O)NCF,CS(=O)(=O)OCC(=O)[N]CF + [H],4.822
nitro,O=C(C[N+](=O)[O-])NCF,O=C(C[N+](=O)[O-])[N]CF + [H],4.824
amino,NCC(=O)NCF,NCC(=O)[N]CF + [H],4.827
methylsulfonyl,CS(=O)(=O)CC(=O)NCF,CS(=O)(=O)CC(=O)[N]CF + [H],4.840
propynyl,CC#CCC(=O)NCF,CC#CCC(=O)[N]CF + [H],4.841
ethynyl,C#CCC(=O)NCF,C#CCC(=O)[N]CF + [H],4.845
carbamoyl,NC(=O)CC(=O)NCF,NC(=O)CC(=O)[N]CF + [H],4.849
chloro,O=C(CCl)NCF,O=C(CCl)[N]CF + [H],4.853
nitrosooxy,O=NOCC(=O)NCF,O=NOCC(=O)[N]CF + [H],4.865
acetyl,CC(=O)CC(=O)NCF,CC(=O)CC(=O)[N]CF + [H],4.877
cyano,N#CCC(=O)NCF,N#CCC(=O)[N]CF + [H],4.896
methoxy,COCC(=O)NCF,COCC(=O)[N]CF + [H],4.901
dimethylamino,CN(C)CC(=O)NCF,CN(C)CC(=O)[N]CF + [H],4.908
fluoro,O=C(CF)NCF,O=C(CF)[N]CF + [H],4.927

substituent,molecule,product,bond dissociation enthalpy (eV)
4-chlorophenyl,N#CC(CCl)c1ccc(Cl)cc1,N#C[C](CCl)c1ccc(Cl)cc1 + [H],3.523
amino,N#CC(N)CCl,N#C[C](N)CCl + [H],3.548
4-pyridyl,N#CC(CCl)c1ccncc1,N#C[C](CCl)c1ccncc1 + [H],3.583
methylthio,CSC(C#N)CCl,CS[C](C#N)CCl + [H],3.599
trifluoromethoxy,N#CC(CCl)OC(F)(F)F,N#C[C](CCl)OC(F)(F)F + [H],3.943
fluoro,N#CC(F)CCl,N#C[C](F)CCl + [H],3.961
H,N#CCCCl,N#C[CH]CCl + [H],4.075